## Calculated geometry (gas phase, Å, at the energy minimum)

### CN(C)[C@@H]1C[C@H]([N+](=O)[O-])CO1, C6H12N2O3

Rotational constants (GHz): 2.232, 0.757, 0.668

23
C6H12N2O3
N 0.8403 0.9866 -2.3898
H 0.2910 -1.2756 3.3869
O 0.7579 2.0012 -3.0649
H 1.9771 -0.6602 0.2410
C -0.3177 -0.7195 2.6764
C 1.5859 -0.5024 1.2419
H -1.0437 -1.6140 -1.4390
C -1.1335 1.3914 -0.9675
C -0.4841 0.4070 -1.9398
N 0.1994 -0.9427 1.3341
H -1.6796 -0.7099 0.5901
H -1.0427 0.2959 -2.8638
H -2.2208 1.2563 -1.0090
O -0.6237 1.0303 0.2915
O 1.8825 0.4404 -2.0738
H 2.1797 -1.0900 1.9395
H 1.6998 0.5582 1.4889
H 0.6626 -1.2639 -1.1905
C -0.6571 -0.4137 0.3339
C -0.3381 -0.8558 -1.1088
H -0.8899 2.4281 -1.1785
H -0.3047 0.3391 2.9608
H -1.3406 -1.0867 2.7404

### C[Si](C)(C)/C=C\C(=O)CC(N)=O, C8H15NO2Si

Rotational constants (GHz): 1.833, 0.360, 0.340

27
C8H15NO2Si
C 1.9695 -2.3434 -0.1186
C -1.5719 1.0944 1.4471
C 1.7222 0.1846 -0.2061
Si -0.8140 1.6942 -0.1477
H 1.6725 2.2325 -0.2697
C 1.5157 -3.5816 0.6440
C 1.0572 -1.1356 -0.1352
H -1.6777 -0.0310 -1.7129
H -1.5870 0.0093 1.5117
H 2.8056 0.1730 -0.2420
H -0.4393 -3.1674 0.2570
N 0.1999 -3.8848 0.5585
C 1.0439 1.3451 -0.2191
H -0.3928 3.9921 0.6990
O 2.3305 -4.2673 1.2301
H -1.2395 1.4537 -2.5690
H -2.5984 1.4594 1.5208
H 2.1066 -2.6388 -1.1642
H -0.1257 -4.6457 1.1273
H -0.4586 3.9807 -1.0634
C -0.9098 3.5636 -0.1614
C -1.6953 1.0551 -1.6615
H -2.7364 1.3836 -1.6449
H -1.0223 1.4854 2.3045
O -0.1596 -1.2330 -0.1240
H -1.9468 3.9006 -0.1244
H 2.9515 -2.0788 0.2642

### O=C/N=C/C=C/B(O)O, C4H6BNO3

Rotational constants (GHz): 6.363, 0.517, 0.484

15
C4H6BNO3
O -2.1630 -1.7804 1.2035
H -2.9252 1.1960 1.9754
C 0.0621 -0.3877 -0.1064
H -2.9312 -2.1201 1.6670
N 2.0692 -0.3566 -1.3974
H 0.0294 -1.4665 -0.1918
O 3.7418 1.2407 -1.2991
H 1.2192 1.3788 -0.6637
O -3.0485 0.2475 1.9638
B -2.0804 -0.4274 1.2772
C 1.1745 0.2902 -0.7503
H 3.3917 0.1243 -2.9446
H -0.7866 1.3688 0.6130
C -0.8833 0.2862 0.5709
C 3.1304 0.4062 -1.9176

### O=C/N=C\C=C\B(O)O, C4H6BNO3

Rotational constants (GHz): 3.971, 0.672, 0.584

15
C4H6BNO3
C 2.3809 -1.3092 1.4932
C 0.2809 -0.1908 -0.1389
H 0.1617 -0.1086 0.9356
B -1.9345 1.0523 -0.5466
H -0.4425 0.1856 -2.0525
O 2.4870 -0.2863 2.1245
C 1.4835 -0.8696 -0.6161
O -2.1575 1.5130 0.7168
C -0.6274 0.3140 -0.9897
H 1.5980 -0.9383 -1.6955
H 2.3476 -2.2978 1.9718
N 2.4010 -1.3936 0.1006
O -2.8968 1.2364 -1.4858
H -1.4190 1.3989 1.3149
H -3.6628 1.6941 -1.1323

### N#CCC=C=CB(O)O, C5H6BNO2

Rotational constants (GHz): 3.571, 0.691, 0.603

15
C5H6BNO2
H -1.0407 -1.3393 -1.5615
H 0.6746 1.2267 -1.8819
O 1.2736 -0.4761 3.3387
C -0.7939 -0.4348 -2.1137
H -0.4909 -0.7293 -3.1187
C -1.9984 0.3923 -2.2259
H 0.8217 -0.1289 4.1109
C 0.8714 -0.1140 -0.3136
C 0.3205 0.3132 -1.4206
H -0.6539 1.1019 1.3787
O -0.3374 0.8295 2.2422
B 0.7250 -0.0198 2.1838
H 2.2070 -1.1798 0.8455
C 1.3559 -0.5080 0.8376
N -2.9344 1.0664 -2.3014

### CC(=O)NC(c1ccccc1)c1ccccc1, C15H15NO

Rotational constants (GHz): 0.534, 0.404, 0.265

32
C15H15NO
H 0.6406 3.2821 -2.4122
H 2.9146 -2.4916 -2.0632
H 0.5025 1.8832 -0.6915
C 0.3929 0.8894 3.2423
H -2.8007 2.0155 3.2860
C -0.6026 0.1037 -0.3511
N -0.0930 1.2111 -1.1402
C 0.4141 -3.5359 -0.0351
C -1.8312 1.1197 1.5960
H 1.2595 0.7935 3.8811
O -1.2835 0.6833 -2.9852
H 1.3471 -0.0431 1.5592
H 1.6856 -0.3655 -1.8275
C -0.2706 -2.3369 0.1001
H -1.6167 -0.0794 -0.7113
C 0.1844 -1.1814 -0.5377
H -2.6960 1.2102 0.9514
H -1.1637 -2.2919 0.7109
H -0.8192 1.8143 4.7545
H 0.0493 -4.4228 0.4637
C 1.5686 -3.5966 -0.8121
C 1.3328 -1.2499 -1.3160
C -0.5031 1.4272 -2.4196
H -0.7106 3.2018 -3.5642
H 0.7642 2.2986 -3.8812
C -0.7747 1.4633 3.7333
C 0.0915 2.6380 -3.0959
C 0.4457 0.4261 1.9319
C -0.6655 0.5403 1.0978
C 2.0240 -2.4525 -1.4515
H 2.1022 -4.5300 -0.9205
C -1.8885 1.5760 2.9079